Heats of reaction, calculated (gas phase, 298.15 K, ±1.8 to 5 kJ/mol)

{"reaction": "O=[N+]([O-])c1cc(CO)ccn1 + nitric acid (O[N+](=O)[O-]) ⇌ O=[N+]([O-])c1nccc(CO)c1[N+](=O)[O-] + water (O)", "type": "nitration of the aromatic ring with nitric acid", "heat_of_reaction_kj_per_mol": -80.3}
{"reaction": "O=[N+]([O-])c1cc(CO)ccn1 + chlorine (ClCl) ⇌ O=[N+]([O-])c1cc(C(O)Cl)ccn1 + hydrogen chloride (Cl)", "type": "chlorination of a saturated carbon", "heat_of_reaction_kj_per_mol": -131.9}
{"reaction": "fluoromethylcyclopropane (FCC1CC1) + methane (C) ⇌ methylcyclopropane (CC1CC1) + fluoromethane (CF)", "type": "exchange of groups with methane", "heat_of_reaction_kj_per_mol": 25.9}
{"reaction": "fluoromethylcyclopropane (FCC1CC1) + chlorine (ClCl) ⇌ FC(Cl)C1CC1 + hydrogen chloride (Cl)", "type": "chlorination of a saturated carbon", "heat_of_reaction_kj_per_mol": -131.2}
{"reaction": "Cc1nnncc1S(=O)(=O)NC1CC2CCCCC21 + chlorine (ClCl) ⇌ Cc1nnncc1S(=O)(=O)NC1(Cl)CC2CCCCC21 + hydrogen chloride (Cl)", "type": "chlorination of a saturated carbon", "heat_of_reaction_kj_per_mol": -128.2}
{"reaction": "Cc1nnncc1S(=O)(=O)NC1CC2CCCCC21 + nitric acid (O[N+](=O)[O-]) ⇌ Cc1nnnc([N+](=O)[O-])c1S(=O)(=O)NC1CC2CCCCC21 + water (O)", "type": "nitration of the aromatic ring with nitric acid", "heat_of_reaction_kj_per_mol": -74.6}
{"reaction": "C=CCCC(=O)SCN(C)C + hydrogen chloride (Cl) ⇌ CN(C)CSC(=O)CCCCCl", "type": "addition of hydrogen chloride to the C=C bond", "heat_of_reaction_kj_per_mol": -74.5}
{"reaction": "C=CCCC(=O)SCN(C)C + hydrogen bromide (Br) ⇌ CC(Br)CCC(=O)SCN(C)C", "type": "addition of hydrogen bromide to the C=C bond", "heat_of_reaction_kj_per_mol": -87.7}
{"reaction": "Cc1ccc(CC(C)OC(=O)CCN)cc1 + chlorine (ClCl) ⇌ Cc1ccc(CC(C)OC(=O)CCN)c(Cl)c1 + hydrogen chloride (Cl)", "type": "chlorination of the aromatic ring", "heat_of_reaction_kj_per_mol": -119.5}
{"reaction": "Cc1ccc(CC(C)OC(=O)CCN)cc1 + nitric acid (O[N+](=O)[O-]) ⇌ Cc1ccc(CC(C)OC(=O)CCN)cc1[N+](=O)[O-] + water (O)", "type": "nitration of the aromatic ring with nitric acid", "heat_of_reaction_kj_per_mol": -118.6}
{"reaction": "NC(=O)CC=NC[N+](=O)[O-] + hydrogen ([H][H]) ⇌ NC(=O)CCNC[N+](=O)[O-]", "type": "hydrogenation of the C=N bond", "heat_of_reaction_kj_per_mol": -105.3}
{"reaction": "NC(=O)CC=NC[N+](=O)[O-] + water (O) ⇌ ammonia (N) + O=C(O)CC=NC[N+](=O)[O-]", "type": "hydrolysis of the C(=O)-N bond", "heat_of_reaction_kj_per_mol": 14.1}
{"reaction": "2-dimethylphosphinopyridine (CP(C)c1ccccn1) + chlorine (ClCl) ⇌ CP(CCl)c1ccccn1 + hydrogen chloride (Cl)", "type": "chlorination of a saturated carbon", "heat_of_reaction_kj_per_mol": -113.2}
{"reaction": "2-dimethylphosphinopyridine (CP(C)c1ccccn1) + nitric acid (O[N+](=O)[O-]) ⇌ CP(C)c1ncccc1[N+](=O)[O-] + water (O)", "type": "nitration of the aromatic ring with nitric acid", "heat_of_reaction_kj_per_mol": -110.4}
{"reaction": "C=C(C)C(CO)CCO + water (O) ⇌ CC(C)(O)C(CO)CCO", "type": "addition of water to the C=C bond", "heat_of_reaction_kj_per_mol": -58.1}
{"reaction": "C=C(C)C(CO)CCO + chlorine (ClCl) ⇌ C=C(C)C(Cl)(CO)CCO + hydrogen chloride (Cl)", "type": "chlorination of a saturated carbon", "heat_of_reaction_kj_per_mol": -134.4}
{"reaction": "C=Cc1ccc(S)c(C)c1 + hydrogen ([H][H]) ⇌ CCc1ccc(S)c(C)c1", "type": "hydrogenation of the C=C bond", "heat_of_reaction_kj_per_mol": -119.6}
{"reaction": "C=Cc1ccc(S)c(C)c1 + nitric acid (O[N+](=O)[O-]) ⇌ C=Cc1cc(C)c(S)c([N+](=O)[O-])c1 + water (O)", "type": "nitration of the aromatic ring with nitric acid", "heat_of_reaction_kj_per_mol": -116.0}
{"reaction": "COC1CC1=O + chlorine (ClCl) ⇌ COC1(Cl)CC1=O + hydrogen chloride (Cl)", "type": "chlorination of a saturated carbon", "heat_of_reaction_kj_per_mol": -128.3}
{"reaction": "COC1CC1=O + chlorine (ClCl) ⇌ O=C1CC1OCCl + hydrogen chloride (Cl)", "type": "chlorination of a saturated carbon", "heat_of_reaction_kj_per_mol": -131.8}
{"reaction": "O=C(OCCl)C(O)Br + methane (C) ⇌ CC(O)Br + O=COCCl", "type": "exchange of groups with methane", "heat_of_reaction_kj_per_mol": 25.6}
{"reaction": "O=C(OCCl)C(O)Br + chlorine (ClCl) ⇌ O=C(OCCl)C(O)(Cl)Br + hydrogen chloride (Cl)", "type": "chlorination of a saturated carbon", "heat_of_reaction_kj_per_mol": -98.0}